## Bond dissociation enthalpies (computed, gas phase, 298.15 K, from a machine-learned potential, ±2 kJ/mol)

### C=CCC(=O)NCP(C)C

| bond | radicals formed | bond dissociation enthalpy (kJ/mol) |
| --- | --- | --- |
| C-H | [CH]=CCC(=O)NCP(C)C + [H] | 465.9 |
| C-H | C=[C]CC(=O)NCP(C)C + [H] | 451.9 |
| N-H | C=CCC(=O)[N]CP(C)C + [H] | 433.8 |
| C-H | [CH2]P(C)CNC(=O)CC=C + [H] | 416.4 |
| C-C | [CH]=C + [CH2]C(=O)NCP(C)C | 409.5 |
| C-N | C=CC[C]=O + CP(C)C[NH] | 401.6 |
| C-N | C=CCC([NH])=O + [CH2]P(C)C | 385.0 |
| C-H | C=CCC(=O)N[CH]P(C)C + [H] | 381.1 |
| C-H | C=C[CH]C(=O)NCP(C)C + [H] | 363.5 |
| C-P | C=CCC(=O)NC[P]C + [CH3] | 314.8 |
| C-C | [CH2]C=C + CP(C)CN[C]=O | 308.7 |
| C-P | [CH2]NC(=O)CC=C + C[P]C | 276.9 |

### C=CCC(=O)NCS(C)(=O)=O

| bond | radicals formed | bond dissociation enthalpy (kJ/mol) |
| --- | --- | --- |
| N-H | C=CCC(=O)[N]CS(C)(=O)=O + [H] | 465.3 |
| C-H | [CH]=CCC(=O)NCS(C)(=O)=O + [H] | 464.8 |
| C-H | C=[C]CC(=O)NCS(C)(=O)=O + [H] | 451.9 |
| C-H | [CH2]S(=O)(=O)CNC(=O)CC=C + [H] | 433.5 |
| C-N | C=CCC([NH])=O + [CH2]S(C)(=O)=O | 420.7 |
| C-N | C=CC[C]=O + CS(=O)(=O)C[NH] | 411.8 |
| C-C | [CH]=C + [CH2]C(=O)NCS(C)(=O)=O | 405.0 |
| C-H | C=CCC(=O)N[CH]S(C)(=O)=O + [H] | 388.3 |
| C-H | C=C[CH]C(=O)NCS(C)(=O)=O + [H] | 348.8 |
| C-C | [CH2]C=C + CS(=O)(=O)CN[C]=O | 314.2 |
| C-S | C=CCC(=O)NC[S](=O)=O + [CH3] | 299.5 |
| C-S | [CH2]NC(=O)CC=C + C[S](=O)=O | 274.3 |

### C=CCC(=O)NCc1ccccc1

| bond | radicals formed | bond dissociation enthalpy (kJ/mol) |
| --- | --- | --- |
| C-H | C=CCC(=O)NCc1[c]cccc1 + [H] | 473.5 |
| C-H | C=CCC(=O)NCc1cc[c]cc1 + [H] | 471.6 |
| C-H | C=CCC(=O)NCc1c[c]ccc1 + [H] | 470.8 |
| C-H | [CH]=CCC(=O)NCc1ccccc1 + [H] | 465.8 |
| N-H | C=CCC(=O)[N]Cc1ccccc1 + [H] | 455.1 |
| C-H | C=[C]CC(=O)NCc1ccccc1 + [H] | 452.3 |
| C-N | C=CC[C]=O + [NH]Cc1ccccc1 | 409.5 |
| C-C | [CH]=C + [CH2]C(=O)NCc1ccccc1 | 407.7 |
| C-C | [CH2]NC(=O)CC=C + [c]1ccccc1 | 401.7 |
| C-N | C=CCC([NH])=O + [CH2]c1ccccc1 | 356.4 |
| C-H | C=C[CH]C(=O)NCc1ccccc1 + [H] | 354.5 |
| C-H | C=CCC(=O)N[CH]c1ccccc1 + [H] | 349.0 |
| C-C | [CH2]C=C + O=[C]NCc1ccccc1 | 308.5 |